Conformers of C=C[C@@H](S/C=C/C(=O)OC)C(N)=O, calculated (isolated molecules, atoms numbered as in the SMILES, hydrogens last, from a machine-learned potential, ±0.4 kJ/mol)

conformer: shape | ΔE (kJ/mol)
- 1: C1-C2-C3-S4 119°; C2-C3-S4-C5 179°; C3-S4-C5-C6 -175°; C5-C6-C7-O8 1°; C6-C7-O9-C10 180° | 0.0
- 2: C1-C2-C3-S4 110°; C2-C3-S4-C5 -68°; C3-S4-C5-C6 175°; C5-C6-C7-O8 -1°; C6-C7-O9-C10 179° | 0.9
- 3: C1-C2-C3-S4 118°; C2-C3-S4-C5 -57°; C3-S4-C5-C6 -174°; C5-C6-C7-O8 -2°; C6-C7-O9-C10 180° | 1.4
- 4: C1-C2-C3-S4 110°; C2-C3-S4-C5 70°; C3-S4-C5-C6 -173°; C5-C6-C7-O8 0°; C6-C7-O9-C10 180° | 1.7
- 5: C1-C2-C3-S4 110°; C2-C3-S4-C5 69°; C3-S4-C5-C6 -175°; C5-C6-C7-O8 178°; C6-C7-O9-C10 180° | 2.5